**Geometry (calculated, gas phase, Å, at the energy minimum)**

**Nc1c(C(=O)O)nc2cccnc2c1/C=N\O, C10H8N4O3**

Rotational constants (GHz): 0.579, 0.471, 0.268

25
Nc1c(C(=O)O)nc2cccnc2c1/C=N\O
N -0.5958 2.5498 -0.7559
C -0.3566 1.3253 -0.2233
C -0.7583 1.0318 1.1236
C -1.5472 2.0113 1.9517
O -1.8986 3.1003 1.5664
O -1.8381 1.5679 3.1696
N -0.4961 -0.0934 1.7493
C 0.2022 -1.0582 1.1090
C 0.4926 -2.2704 1.7688
C 1.2093 -3.2229 1.0984
C 1.6298 -2.9467 -0.2233
N 1.3686 -1.8357 -0.8733
C 0.6499 -0.8787 -0.2198
C 0.3475 0.3251 -0.9004
C 0.9318 0.4902 -2.2419
N 0.3998 0.9097 -3.3264
O -0.9616 1.2249 -3.1664
H -1.1995 3.1478 -0.2117
H -0.6785 2.5896 -1.7580
H -1.4476 0.6753 3.2248
H 0.1427 -2.4099 2.7819
H 1.4602 -4.1690 1.5539
H 2.2081 -3.6865 -0.7634
H 1.9598 0.1799 -2.3695
H -1.2243 1.4424 -4.0640

**Nc1c(/C=N/O)cncc1NCOc1ccccn1, C12H13N5O2**

Rotational constants (GHz): 0.777, 0.171, 0.146

32
Nc1c(/C=N/O)cncc1NCOc1ccccn1
N 1.3870 1.1393 -0.0233
C 1.8119 0.0608 -0.7284
C 3.0699 -0.0003 -1.3577
C 4.0315 1.0864 -1.3656
N 3.8186 2.2133 -0.7929
O 4.9160 3.0648 -0.9828
C 3.4048 -1.1649 -2.0578
N 2.6276 -2.2312 -2.1841
C 1.4414 -2.1677 -1.5610
C 0.9886 -1.0802 -0.8362
N -0.2931 -1.0419 -0.2505
C -0.3776 -1.0118 1.1821
O -1.1373 0.1105 1.6486
C -2.4714 0.0347 1.4460
C -3.2374 1.1099 1.9135
C -4.6018 1.0528 1.7298
C -5.1595 -0.0592 1.0935
C -4.3086 -1.0610 0.6732
N -2.9752 -1.0253 0.8395
H 0.4047 1.1982 0.1884
H 1.9306 1.9840 -0.0955
H 4.9706 0.9289 -1.8916
H 4.6595 3.8546 -0.5023
H 4.3719 -1.2146 -2.5462
H 0.8032 -3.0400 -1.6499
H -0.9570 -1.6777 -0.6615
H 0.6089 -0.8610 1.6086
H -0.8306 -1.9179 1.5774
H -2.7502 1.9389 2.4034
H -5.2307 1.8596 2.0781
H -6.2228 -0.1405 0.9295
H -4.6933 -1.9412 0.1758

**Nc1c(/C=N\O)cncc1NCOc1ccccn1, C12H13N5O2**

Rotational constants (GHz): 1.018, 0.176, 0.162

32
Nc1c(/C=N\O)cncc1NCOc1ccccn1
N -0.9001 2.6109 -1.3616
C -0.6170 1.2804 -1.6096
C -0.2314 0.8091 -2.8731
C -0.0453 1.7839 -3.9536
N -0.2550 1.6809 -5.2134
O -0.7582 0.4281 -5.5731
C 0.0218 -0.5592 -3.0154
N -0.0679 -1.4461 -2.0276
C -0.4085 -0.9719 -0.8243
C -0.6869 0.3580 -0.5570
N -1.0773 0.8190 0.7296
C -0.0254 1.4020 1.5127
O 1.0989 0.5363 1.7433
C 0.8902 -0.5250 2.5480
C 1.9849 -1.3751 2.7568
C 1.8023 -2.4664 3.5772
C 0.5505 -2.6824 4.1613
C -0.4584 -1.7838 3.8841
N -0.3044 -0.7136 3.0835
H -1.4547 2.7291 -0.5259
H -1.2631 3.1267 -2.1454
H 0.3334 2.7632 -3.6816
H -0.9020 0.5336 -6.5162
H 0.3212 -0.9424 -3.9788
H -0.4736 -1.6956 -0.0184
H -1.5166 0.0861 1.2699
H 0.4094 2.2436 0.9819
H -0.4363 1.7119 2.4699
H 2.9263 -1.1568 2.2772
H 2.6202 -3.1474 3.7644
H 0.3684 -3.5271 4.8074
H -1.4455 -1.9102 4.3081

**Nc1c(Cl)cccc1OC(=O)[C@@H]1O[C@@H](Cl)CC[C@@H]1F, C12H12Cl2FNO3**

Rotational constants (GHz): 0.756, 0.151, 0.136

31
Nc1c(Cl)cccc1OC(=O)[C@@H]1O[C@@H](Cl)CC[C@@H]1F
N 0.7290 -2.2438 -1.1443
C 1.3433 -1.3264 -1.9633
C 1.9594 -1.6858 -3.1677
Cl 1.8594 -3.3395 -3.6773
C 2.6352 -0.7674 -3.9564
C 2.7187 0.5598 -3.5575
C 2.1135 0.9554 -2.3700
C 1.4444 0.0217 -1.6080
O 0.8743 0.4024 -0.3869
C -0.4102 0.7895 -0.4422
O -1.0714 0.8729 -1.4390
C -1.0037 1.0606 0.9254
O 0.0126 1.0898 1.9052
C -0.4410 1.2436 3.2060
Cl -1.1657 2.8977 3.4444
C -1.4471 0.1850 3.6074
C -2.5945 0.1181 2.6093
C -2.0543 -0.0041 1.2041
F -1.4433 -1.2569 1.0607
H 0.0919 -1.8847 -0.4537
H 0.4248 -3.0891 -1.5949
H 3.0913 -1.1032 -4.8757
H 3.2468 1.2772 -4.1667
H 2.1520 1.9794 -2.0284
H -1.5088 2.0295 0.8718
H 0.4418 1.2387 3.8346
H -1.8100 0.3896 4.6120
H -0.9128 -0.7662 3.6219
H -3.2467 -0.7280 2.8182
H -3.1952 1.0271 2.6641
H -2.8340 0.0571 0.4469

**Nc1c(Cl)cccc1OC(=O)[C@@H]1O[C@H](Cl)CC[C@@H]1F, C12H12Cl2FNO3**

Rotational constants (GHz): 0.627, 0.152, 0.143

31
Nc1c(Cl)cccc1OC(=O)[C@@H]1O[C@H](Cl)CC[C@@H]1F
N 2.2981 -1.0754 -0.7037
C 2.3369 0.1078 -1.4020
C 3.3174 0.3851 -2.3618
Cl 4.4701 -0.8532 -2.7374
C 3.3869 1.6048 -3.0174
C 2.4657 2.6019 -2.7255
C 1.4748 2.3614 -1.7806
C 1.4263 1.1373 -1.1486
O 0.4597 0.8965 -0.1642
C -0.7109 0.4126 -0.6047
O -1.0039 0.2206 -1.7518
C -1.6551 0.0470 0.5239
O -1.1973 0.5686 1.7491
C -2.0780 0.2513 2.8002
Cl -1.4775 1.0905 4.2350
C -2.1401 -1.2426 3.0261
C -2.6175 -1.9157 1.7415
C -1.7861 -1.4712 0.5599
F -0.5015 -2.0091 0.6812
H 1.4362 -1.3007 -0.2368
H 2.7563 -1.8538 -1.1441
H 4.1644 1.7611 -3.7500
H 2.5174 3.5533 -3.2322
H 0.7373 3.1101 -1.5305
H -2.6370 0.4609 0.2623
H -3.0694 0.6660 2.5912
H -2.8131 -1.4615 3.8529
H -1.1415 -1.5859 3.2935
H -2.5712 -3.0001 1.8251
H -3.6572 -1.6469 1.5386
H -2.1903 -1.8207 -0.3888